## Conformers (computed, isolated molecules, atoms numbered as in the SMILES, hydrogens last, machine-learned potential, ±0.4 kJ/mol)

### CC(C)c1ccc2c(C(F)(F)F)c[nH]c2c1

conformer: shape | energy above the lowest (kJ/mol)
1: C1-C2-C4-C5 62°; C7-C8-C9-F10 -180° | 0.0
2: C1-C2-C4-C5 -118°; C7-C8-C9-F10 60° | 1.1

### CC(C)c1ccc2c(C=O)c[nH]c2c1

1: C1-C2-C4-C5 -62°; C7-C8-C9-O10 0° | 0.0
2: C1-C2-C4-C5 119°; C7-C8-C9-O10 0° | 1.0
3: C1-C2-C4-C5 -62°; C7-C8-C9-O10 180° | 6.2
4: C1-C2-C4-C5 118°; C7-C8-C9-O10 -180° | 7.3

### CC(C)c1ccc2c(CO)c[nH]c2c1

1: C1-C2-C4-C5 63°; C7-C8-C9-O10 63°; C8-C9-O10-H26 46° | 0.0
2: C1-C2-C4-C5 117°; C7-C8-C9-O10 -62°; C8-C9-O10-H26 -46° | 1.0
3: C1-C2-C4-C5 -60°; C7-C8-C9-O10 77°; C8-C9-O10-H26 -40° | 2.9
4: C1-C2-C4-C5 115°; C7-C8-C9-O10 -77°; C8-C9-O10-H26 41° | 3.9
5: C1-C2-C4-C5 -62°; C7-C8-C9-O10 162°; C8-C9-O10-H26 -59° | 4.3

### CC(C)c1ccc2c(F)c[nH]c2c1

1: C1-C2-C4-C5 62° | 0.0
2: C1-C2-C4-C5 -118° | 1.2

### CC(C)c1ccc2c(N)c[nH]c2c1

1: C1-C2-C4-C5 -61°; C7-C8-N9-H23 -169° | 0.0
2: C1-C2-C4-C5 118°; C7-C8-N9-H23 -46° | 1.1

### CCc1c[nH]c2cc(-c3ccccc3)ccc12

1: C1-C2-C3-C4 -107°; C7-C8-C9-C10 39° | 0.0
2: C1-C2-C3-C4 1°; C7-C8-C9-C10 141° | 0.1